# Reaction energies, calculated (gas phase, 298.15 K, ±0.6 kcal/mol)

reaction,type,heat of reaction (kcal/mol),ΔG (kcal/mol),log10 K
NC(=O)c1ocnc1[N+](=O)[O-] + O (water) -> NC(=O)c1cnco1 + O[N+](=O)[O-] (nitric acid),reverse of the nitration of the aromatic ring with nitric acid,21.6,19.6,-14.3
NC(=O)c1cnc([N+](=O)[O-])o1 + O (water) -> NC(=O)c1cnco1 + O[N+](=O)[O-] (nitric acid),reverse of the nitration of the aromatic ring with nitric acid,18.4,17.1,-12.5
N (ammonia) + O=C(O)c1cnco1 -> NC(=O)c1cnco1 + O (water),reverse of the hydrolysis of the C(=O)-N bond,-3.3,-3.8,2.8
NC(=O)c1cnc(Cl)o1 + Cl (hydrogen chloride) -> NC(=O)c1cnco1 + ClCl (chlorine),reverse of the chlorination of the aromatic ring,25.6,25.1,-18.4
Nc1cnc(Cl)o1 + Cl (hydrogen chloride) -> Nc1cnco1 + ClCl (chlorine),reverse of the chlorination of the aromatic ring,25.7,25.3,-18.5
Nc1cnc([N+](=O)[O-])o1 + O (water) -> Nc1cnco1 + O[N+](=O)[O-] (nitric acid),reverse of the nitration of the aromatic ring with nitric acid,21.1,20.0,-14.7
Nc1ocnc1[N+](=O)[O-] + O (water) -> Nc1cnco1 + O[N+](=O)[O-] (nitric acid),reverse of the nitration of the aromatic ring with nitric acid,31.9,30.1,-22.1
Nc1ocnc1Cl + Cl (hydrogen chloride) -> Nc1cnco1 + ClCl (chlorine),reverse of the chlorination of the aromatic ring,27.3,26.8,-19.7
OB(O)c1cnc(Cl)o1 + Cl (hydrogen chloride) -> OB(O)c1cnco1 + ClCl (chlorine),reverse of the chlorination of the aromatic ring,26.0,25.5,-18.7
OB(O)c1ocnc1Cl + Cl (hydrogen chloride) -> OB(O)c1cnco1 + ClCl (chlorine),reverse of the chlorination of the aromatic ring,27.0,26.3,-19.3
O=[N+]([O-])c1ncoc1B(O)O + O (water) -> OB(O)c1cnco1 + O[N+](=O)[O-] (nitric acid),reverse of the nitration of the aromatic ring with nitric acid,26.7,24.7,-18.1
O=[N+]([O-])c1ncc(B(O)O)o1 + O (water) -> OB(O)c1cnco1 + O[N+](=O)[O-] (nitric acid),reverse of the nitration of the aromatic ring with nitric acid,19.2,18.0,-13.2